Torsional energies, calculated (isolated molecules, the rest relaxed at each angle, atoms numbered as in the SMILES, hydrogens last, ±0.4 kJ/mol)

ClCC[C@@H]1CO1

Cl1-C2-C3-C4 angle (degrees): energy (kJ/mol)
-165: 3.2
-150: 8.6
-135: 15.0
-120: 18.8
-105: 17.9
-90: 13.8
-75: 9.9
-60: 8.9
-45: 11.8
-30: 17.6
-15: 23.2
0: 24.9
15: 20.9
30: 13.0
45: 4.9
60: 0.0
75: 0.3
90: 5.3
105: 11.6
120: 14.9
135: 13.1
150: 8.0
165: 3.1
180: 1.2

N#C/C=C/C=C/C=O

C5-C6-C7-O8 angle (degrees): energy (kJ/mol)
-165: 1.5
-150: 6.0
-135: 13.2
-120: 22.1
-105: 30.1
-90: 32.5
-75: 28.6
-60: 21.8
-45: 15.0
-30: 9.7
-15: 6.6
0: 5.6
15: 6.6
30: 9.7
45: 15.0
60: 21.8
75: 28.6
90: 32.5
105: 30.1
120: 22.1
135: 13.2
150: 6.0
165: 1.5
180: 0.0

C[S@@](=O)CC(F)F

S2-C4-C5-F6 angle (degrees): energy (kJ/mol)
-165: 3.3
-150: 9.7
-135: 16.3
-120: 20.1
-105: 19.4
-90: 16.0
-75: 13.2
-60: 13.4
-45: 15.8
-30: 18.7
-15: 22.5
0: 24.3
15: 22.5
30: 18.3
45: 13.9
60: 11.4
75: 10.7
90: 11.4
105: 12.5
120: 12.1
135: 8.8
150: 4.1
165: 0.5
180: 0.0